Electron affinities of radicals (computed, gas phase, 298.15 K, ±0.02 eV)

radical	anion	electron affinity (eV)
O=C(O)[C]1CCC(O)CC1	O=C(O)[C-]1CCC(O)CC1	1.729
[NH]c1ccc2ccccc2c1	[NH-]c1ccc2ccccc2c1	1.865
[CH2]C(=O)Nc1cccc2ccc(C3CC3)cc12	[CH2-]C(=O)Nc1cccc2ccc(C3CC3)cc12	1.966
[O]C1CCC(C(=O)O)CC1	O=C(O)C1CCC([O-])CC1	2.152
COOC[O]	COOC[O-]	2.456
CC(=O)[N]c1cccc2ccc(C3CC3)cc12	CC(=O)[N-]c1cccc2ccc(C3CC3)cc12	2.619
[O]C(=O)C1CCC(O)CC1	O=C([O-])C1CCC(O)CC1	3.576